Computed proton affinities (gas phase, 298.15 K, from a machine-learned potential, ±2 kJ/mol)

**C=CNC(N)=O**

ion formed	atom	proton affinity (kJ/mol)
C=CNC(N)=[OH+]	O	879.0

**CC#CNC(=O)NC1CCC1**

ion formed	atom	proton affinity (kJ/mol)
CC#CNC(=[OH+])NC1CCC1	O	907.7

**CC#CNC(=O)NCC(C)=O**

ion formed	atom	proton affinity (kJ/mol)
CC#CNC(=[OH+])NCC(C)=O	O	914.2

**CC#CNC(=O)NO**

ion formed	atom	proton affinity (kJ/mol)
CC#CNC(=[OH+])NO	O	875.3

**CC#CNC(=O)NOC**

ion formed	atom	proton affinity (kJ/mol)
CC#CNC(=[OH+])NOC	O	890.7

**CC#CNC(=O)N[N+](=O)[O-]**

ion formed	atom	proton affinity (kJ/mol)
CC#CNC(=[OH+])N[N+](=O)[O-]	O	831.5